Fish cut from gold, Au44, calculated:

Root-mean-square spreads of the atoms along three axes (Å): as cut 5.4 × 2.3 × 1.6, relaxed 3.8 × 2.2 × 2.0

Energy released: 14.3 eV, error not measured

Snowman cut from copper, Cu32:

Root-mean-square spreads of the atoms along three axes (Å): as cut 4.0 × 1.7 × 1.4, relaxed 2.5 × 1.8 × 1.6

Energy released: 7.4 eV, error not measured

Spiral cut from calcium oxide, Ca19O19:

Root-mean-square spreads of the atoms along three axes (Å): as cut 4.3 × 3.9 × 3.0, relaxed 3.1 × 2.6 × 1.3

Energy released: 65.7 eV, ±2%